Bonds broken and formed (calculated, isolated molecules, 298.15 K, bond dissociation enthalpies in kJ/mol, machine-learned potential, ±2 kJ/mol)

N#CC(O)C(=O)OCC(N)=O + chloromethane, CCl -> COCC(N)=O + N#CC(O)C(=O)Cl; broken O-C in N#CC(O)C(=O)OCC(N)=O 424.8, C-Cl in chloromethane, CCl 349.7; formed O-C in COCC(N)=O 349.7, C-Cl in N#CC(O)C(=O)Cl 351.5; ΔH 774.5 - 701.2 = 73.3 kJ/mol